**Conformers of CO[C@@]1(C)C[C@@H](O)C[C@@H]1S(=O)(=O)Nc1ccccc1 (computed, gas phase, atoms numbered as in the SMILES, hydrogens last, ±0.4 kJ/mol)**

conformer: shape, ΔE (kJ/mol)
- 1: C1-O2-C3-C4 54°; C5-C6-O7-H29 34°; C8-C9-S10-O11 -55°; C9-S10-N13-C14 54°; S10-N13-C14-C15 53°; hydrogen bond O7-H···O2 1.99 Å, 0.00
- 2: C1-O2-C3-C4 54°; C5-C6-O7-H29 42°; C8-C9-S10-O11 59°; C9-S10-N13-C14 -50°; S10-N13-C14-C15 144°; hydrogen bond O7-H···O2 1.96 Å, 4.51
- 3: C1-O2-C3-C4 -61°; C5-C6-O7-H29 60°; C8-C9-S10-O11 51°; C9-S10-N13-C14 -63°; S10-N13-C14-C15 121°, 19.59
- 4: C1-O2-C3-C4 -57°; C5-C6-O7-H29 -175°; C8-C9-S10-O11 -80°; C9-S10-N13-C14 -54°; S10-N13-C14-C15 -40°, 21.96